## Geometry, computed (gas phase, Å, at the energy minimum)

41
C11H21N5O2S2
H 0.2040 -0.3630 -1.0042
C -0.9513 -2.4619 0.2672
H 3.0914 -2.5293 2.1810
H 3.6943 -0.2844 1.2118
S 1.5980 2.2369 -1.2840
H -0.3932 3.3744 -1.6411
S -0.9930 1.1949 -2.5301
H 3.2723 -2.5950 0.4346
H 0.4274 -3.1229 2.9429
C 1.9974 -0.1707 -0.0826
H -1.2800 -1.1425 1.9540
H 2.1259 -0.2705 2.0393
O 2.0387 3.5515 -0.9584
N 0.3912 -2.3904 2.2507
C -2.5451 1.2287 -1.5941
H 1.8526 1.7143 0.8588
H 0.8228 -2.5966 -1.0206
C 2.6749 -0.6671 1.1817
H -2.3829 3.9497 -1.0077
H -3.8142 3.4698 -0.0749
C -0.2133 2.3523 -1.3149
C 1.2437 -2.7234 1.0999
H -1.1428 -3.5163 0.0633
H -1.6977 -2.8213 2.2942
C -3.0232 3.1112 -0.7297
N 0.6261 -0.6675 -0.1284
H -3.4542 2.7144 -2.7764
H -1.6680 -1.8657 -0.2979
H -2.6399 1.4090 0.6522
C -2.2147 1.9048 -0.2156
C 2.6580 -2.1849 1.2413
C 0.4928 -2.1290 -0.0860
C -0.9900 -2.1778 1.7723
N 2.0118 1.2857 -0.0422
H -2.9661 0.2255 -1.6144
H -0.4076 1.2493 0.3531
O 2.0019 1.5724 -2.4792
N -0.7996 2.1128 -0.0225
H 2.5742 -0.4631 -0.9671
H 1.2946 -3.8067 0.9345
N -3.5171 2.2925 -1.8605
SMILES: O=S(=O)(N[C@H]1CC[C@H]2NCC[C@H]2N1)[C@@H]1N[C@H]2CN[C@H]2S1

40
C12H22N2O2S2
C -2.4900 -0.2859 1.2267
H 1.0063 -2.6402 -4.0731
H 3.0785 -1.5444 -3.5028
H 2.9831 0.6553 -2.8330
H -0.5771 2.6132 4.2210
H -0.2902 1.0027 0.0306
H 0.2289 -2.0727 -2.5948
H 1.5152 -1.2667 0.5205
C 2.2809 -1.4201 -2.7714
S -2.5742 1.3337 4.8339
H 0.5732 -0.3181 2.6303
H -0.9590 -1.7886 1.0432
N -3.2727 0.6839 3.3903
H 0.0420 0.5353 -2.2220
C 0.8062 0.5515 -3.0014
O 3.5363 -0.1519 -0.2396
H 2.5455 -2.0233 -1.9055
S 2.2922 0.3978 -0.6845
H -0.5874 -0.5091 -4.3194
H -2.8353 0.5995 0.6824
C 0.9306 -1.8002 -3.3851
C -2.1554 0.1041 2.6516
H 1.0450 -0.3313 -4.9615
C -1.0165 1.1259 2.6825
N 1.1011 -0.5191 -0.0204
H -1.8372 -0.7846 3.2086
H -1.4444 -1.0938 -0.4942
C -1.2415 -0.8528 0.5499
O 1.9752 1.7778 -0.4734
C 2.1522 0.0804 -2.4230
C 0.2409 0.5512 2.0511
H -0.1944 0.9436 4.6855
H -1.3496 1.9826 2.0843
C -0.0595 0.1120 0.6176
H 0.8608 1.5656 -3.3878
H -3.2986 -1.0160 1.2091
H 1.0562 1.2748 2.0414
C 0.4677 -0.5070 -4.0512
C -0.8889 1.5754 4.1336
H -3.6462 1.4592 2.8501
SMILES: O=S(=O)(N[C@H]1CC[C@@H]2NSC[C@H]2C1)C1CCCC1